# Enthalpies of isomers of C12H26N2O2SSi, calculated (gas phase, 298.15 K, ±0.012 eV)

isomer: relative enthalpy (eV)
CSCCN(O[Si](C)(C)C)C1(/C=N\O)CCCC1: 0.099
CSCCN(O[Si](C)(C)C)C1(/C=N/O)CCCC1: 0.000